Computed electron affinities of radicals (isolated molecules, 298.15 K, ±0.02 eV)

radical: anion | electron affinity (eV)
- CC1[CH]C(=O)N(C(C)C)CC1: CC1[CH-]C(=O)N(C(C)C)CC1 | 1.423
- [CH2]C(=O)OCCCl: [CH2-]C(=O)OCCCl | 2.057
- CC(CN)[Si](C)(C)c1ncc(C[O])[nH]1: CC(CN)[Si](C)(C)c1ncc(C[O-])[nH]1 | 2.472
- [CH2]C(=O)OCC(=O)CS(C)(=O)=O: [CH2-]C(=O)OCC(=O)CS(C)(=O)=O | 2.589
- CC(=O)O[CH]C(=O)CS(C)(=O)=O: CC(=O)O[CH-]C(=O)CS(C)(=O)=O | 2.643
- [CH2]S(=O)(=O)CC(=O)COC(C)=O: [CH2-]S(=O)(=O)CC(=O)COC(C)=O | 2.668
- CC(CN)[Si](C)(C)C1=NC=C(CO)[N]1: CC(CN)[Si](C)(C)c1ncc(CO)[n-]1 | 3.192
- CC(=O)OCC(=O)[CH]S(C)(=O)=O: CC(=O)OCC(=O)[CH-]S(C)(=O)=O | 3.413
- O=CCOC(=O)[CH]C(=O)O: O=CCOC(=O)[CH-]C(=O)O | 3.451
- O=[N+]([O-])c1ccc2c(c1)[N]C=C2C(F)(F)F: O=[N+]([O-])c1ccc2c(C(F)(F)F)c[n-]c2c1 | 3.829
- [O]C(=O)CC(=O)OCC=O: O=CCOC(=O)CC(=O)[O-] | 4.129